**Computed isomers (isolated molecules, 298.15 K)**

C9H15NOSi (±0.9 kJ/mol):

isomer: relative enthalpy (kJ/mol)
C=C(CO/C=C/C#N)[Si](C)(C)C: 0.0
C=C(CO/C=C\C#N)[Si](C)(C)C: 1.3

C8H13NO2 (±0.9 kJ/mol):

CC(=O)C[C@@H]1CC[C@H](N)C1=O: 2.8
CC(=O)C[C@@H]1CC[C@@H](N)C1=O: 0.0

C11H25N2OP (±3 kJ/mol):

CN[C@@]1(C)C[C@H](C)CCN[C@]1(O)P(C)C: 0.0
CCO[C@@H]1CC[C@]1(CN)[P@](C)CN(C)C: 130.8

C10H11ClOSi (±2 kJ/mol):

O=C[C@@H]([SiH3])/C=C/c1ccc(Cl)cc1: 33.1
CC#CCO[SiH2]c1ccc(Cl)cc1: 18.8
O=C(/C=C/c1ccc(Cl)cc1)C[SiH3]: 0.0

C6H6N2O (±1.7 kJ/mol):

C#Cc1cc(CO)n[nH]1: 193.7
CC(=O)c1cnccn1: 0.0
CC(=O)/C=C/C=N/C#N: 108.3
CC(=O)c1ccnnc1: 82.2

C7H3F6N (±3 kJ/mol):

FC(F)(F)c1ccncc1C(F)(F)F: 21.6
FC(F)(F)c1cccc(C(F)(F)F)n1: 0.0
FC(F)(F)c1cncc(C(F)(F)F)c1: 3.6